**Enthalpies of isomers, computed (isolated molecules, 298.15 K, ±0.6 kcal/mol)**

**C4H4N6O**

isomer: enthalpy above the lowest of these (kcal/mol)
- ONc1ncc2[nH]nnc2n1: 0.2
- COc1nnc2[nH]nnc2n1: 0.0

**C11H10O3**

- C#CCOc1cccc(OC(C)=O)c1: 54.6
- C#Cc1cccc(OCOC(C)=O)c1: 45.4
- O=C(O)c1cccc(/C=C/[C@H]2CO2)c1: 30.7
- O=C(O)/C=C/c1cccc([C@H]2CO2)c1: 29.8
- O=Cc1cccc(/C=C/CC(=O)O)c1: 7.4
- CC(=O)/C=C/c1cccc(C(=O)O)c1: 0.0